Computed electron affinities of radicals (isolated molecules, 298.15 K, machine-learned potential, ±0.5 kcal/mol):

{"radical": "[NH]C1CCN(c2ccccc2)C1", "anion": "[NH-]C1CCN(c2ccccc2)C1", "electron_affinity_kcal_per_mol": 29.5}
{"radical": "[NH]CC1CCN(C(=O)O)C1", "anion": "[NH-]CC1CCN(C(=O)O)C1", "electron_affinity_kcal_per_mol": 27.1}
{"radical": "NCC1CCN(C([O])=O)C1", "anion": "NCC1CCN(C(=O)[O-])C1", "electron_affinity_kcal_per_mol": 76.1}
{"radical": "[NH]CC1CCN(C(F)(F)F)C1", "anion": "[NH-]CC1CCN(C(F)(F)F)C1", "electron_affinity_kcal_per_mol": 27.3}
{"radical": "[NH]CC1CCN(C2CC2)C1", "anion": "[NH-]CC1CCN(C2CC2)C1", "electron_affinity_kcal_per_mol": 21.3}
{"radical": "[NH]CC1CCN(CN)C1", "anion": "[NH-]CC1CCN(CN)C1", "electron_affinity_kcal_per_mol": 21.7}
{"radical": "[NH]CN1CCC(CN)C1", "anion": "[NH-]CN1CCC(CN)C1", "electron_affinity_kcal_per_mol": 24.8}
{"radical": "[NH]CC1CCN(Cc2ccccc2)C1", "anion": "[NH-]CC1CCN(Cc2ccccc2)C1", "electron_affinity_kcal_per_mol": 21.5}